Distorted molecules: calculated positions (Å) and forces (meV/Å, ±9); atoms in the order of the SMILES, hydrogens last

CS(=O)(=O)/C=C/C=C/C=C\CO

Energy above the relaxed shape: 8412 meV

C1: at (-4.404, 1.881, -0.216); force (-1205, -4018, -296)
S2: at (-3.049, 2.135, -1.123); force (-1642, -6125, -10818)
O3: at (-3.026, 0.841, -2.170); force (-144, 4831, 3868)
O4: at (-3.062, 3.424, -1.723); force (-181, 1048, 364)
C5: at (-1.724, 1.900, -0.304); force (6704, -1177, 7267)
C6: at (-0.842, 0.772, -0.278); force (-470, 4635, 1239)
C7: at (0.409, 0.615, 0.372); force (698, 531, 2072)
C8: at (1.268, -0.504, 0.252); force (-2786, 5176, 1100)
C9: at (2.379, -0.483, 1.026); force (4755, -7043, 1703)
C10: at (3.246, -1.876, 1.097); force (-69, 7537, -49)
C11: at (3.138, -2.861, 0.019); force (-5072, -2167, 3896)
O12: at (4.241, -3.191, -0.698); force (-6685, -17908, 6307)
H13: at (-4.175, 2.384, 0.563); force (1003, 4332, 5678)
H14: at (-5.318, 2.248, -0.563); force (-1142, 86, -1133)
H15: at (-4.366, 0.900, 0.292); force (-483, -110, -1267)
H16: at (-1.528, 2.601, 0.641); force (-446, -927, -2345)
H17: at (-1.041, 0.057, -0.924); force (-1276, -3343, -3213)
H18: at (0.732, 1.333, 1.183); force (-560, -455, -1137)
H19: at (0.898, -1.165, -0.410); force (-253, -2685, -2119)
H20: at (2.533, 0.127, 1.902); force (-178, 517, -310)
H21: at (4.205, -1.793, 1.761); force (-1931, -507, -1268)
H22: at (2.984, -3.641, 0.856); force (16, -450, -1766)
H23: at (1.928, -2.780, -0.392); force (3840, -379, 36)
H24: at (4.478, -2.513, -0.955); force (7507, 18601, -7809)

FC(F)(F)O[C@H]1CC[C@@H]1[C@H]1CO1

Energy above the relaxed shape: 4371 meV

F1: at (-1.069, 0.406, 2.880); force (2032, 882, 1984)
C2: at (-0.274, -0.674, 2.654); force (-11791, -2770, -3795)
F3: at (0.869, -0.740, 2.983); force (5602, 610, 3008)
F4: at (-1.151, -1.746, 3.251); force (2780, 1905, -40)
O5: at (-0.539, -0.927, 1.360); force (1768, 328, -2490)
C6: at (0.226, -0.014, 0.408); force (805, -7767, -1332)
C7: at (1.757, -0.480, 0.164); force (547, 3672, 5564)
C8: at (1.582, -0.088, -1.163); force (-260, 2544, -8517)
C9: at (-0.055, -0.330, -1.233); force (6108, 566, 7446)
C10: at (-1.043, 0.429, -1.794); force (-1929, 3196, -190)
C11: at (-2.162, 1.027, -1.032); force (2638, -59, 44)
O12: at (-0.957, 1.854, -1.472); force (-1931, -1321, 162)
H13: at (0.079, 0.901, 0.739); force (-316, 4515, 1073)
H14: at (2.500, 0.181, 0.861); force (-1539, -1213, -1853)
H15: at (2.127, -1.442, 0.351); force (-596, -1717, 244)
H16: at (2.112, -0.592, -2.051); force (-554, 111, 1543)
H17: at (1.792, 0.996, -1.465); force (-386, -1161, 1103)
H18: at (-0.045, -1.343, -1.139); force (-1096, -2989, -660)
H19: at (-1.094, 0.243, -2.808); force (-1022, 14, -2264)
H20: at (-2.190, 0.885, 0.057); force (-79, 9, -665)
H21: at (-3.066, 1.147, -1.563); force (-781, 645, -363)